Computed bonds broken and formed (gas phase, 298.15 K, bond dissociation enthalpies in kcal/mol, ±0.5 kcal/mol):

Brc1ccncn1 + Br (hydrogen bromide) -> BrBr (bromine) + c1cncnc1 (pyrimidine): ΔH 11.2 kcal/mol
  broken: Br-C in Brc1ccncn1 76.6, Br-H in Br (hydrogen bromide) 87.2
  formed: Br-Br in BrBr (bromine) 46.0, C-H in c1cncnc1 (pyrimidine) 106.6

C#CCc1ccnc(C(=C)C)n1 + O (water) -> CO (methanol) + C#CCc1ccnc(C=C)n1: ΔH 17.7 kcal/mol
  broken: C-C in C#CCc1ccnc(C(=C)C)n1 103.3, O-H in O (water) 118.6
  formed: C-O in CO (methanol) 91.8, C-H in C#CCc1ccnc(C=C)n1 112.4